## Calculated heats of reaction (isolated molecules, 298.15 K, machine-learned potential, ±3 kJ/mol)

| reaction | type | ΔH (kJ/mol) |
| --- | --- | --- |
| CN(C)c1nc(Cc2ccccc2)cs1 + chlorine (ClCl) → CN(CCl)c1nc(Cc2ccccc2)cs1 + hydrogen chloride (Cl) | chlorination of a saturated carbon | -130.1 |
| CN(C)c1nc(Cc2ccccc2)cs1 + chlorine (ClCl) → CN(C)c1nc(C(Cl)c2ccccc2)cs1 + hydrogen chloride (Cl) | chlorination of a saturated carbon | -116.6 |
| CN(C)c1nc(F)cs1 + chlorine (ClCl) → CN(CCl)c1nc(F)cs1 + hydrogen chloride (Cl) | chlorination of a saturated carbon | -130.2 |
| CN(C)c1nc(F)cs1 + chlorine (ClCl) → CN(C)c1nc(F)c(Cl)s1 + hydrogen chloride (Cl) | chlorination of the aromatic ring | -96.0 |
| CN(C)c1nc(N)cs1 + nitric acid (O[N+](=O)[O-]) → CN(C)c1nc(N)c([N+](=O)[O-])s1 + water (O) | nitration of the aromatic ring with nitric acid | -152.5 |
| CN(C)c1nc(N)cs1 + chlorine (ClCl) → CN(C)c1nc(N)c(Cl)s1 + hydrogen chloride (Cl) | chlorination of the aromatic ring | -108.7 |
| CN(C)c1nc(O)cs1 + nitric acid (O[N+](=O)[O-]) → CN(C)c1nc(O)c([N+](=O)[O-])s1 + water (O) | nitration of the aromatic ring with nitric acid | -142.3 |
| CN(C)c1nc(O)cs1 + chlorine (ClCl) → CN(C)c1nc(O)c(Cl)s1 + hydrogen chloride (Cl) | chlorination of the aromatic ring | -99.0 |
| CN(C)c1nc(S(C)(=O)=O)cs1 + chlorine (ClCl) → CN(C)c1nc(S(=O)(=O)CCl)cs1 + hydrogen chloride (Cl) | chlorination of a saturated carbon | -97.8 |
| CN(C)c1nc(S(C)(=O)=O)cs1 + chlorine (ClCl) → CN(C)c1nc(S(C)(=O)=O)c(Cl)s1 + hydrogen chloride (Cl) | chlorination of the aromatic ring | -87.2 |
| CN(C)c1nc(S)cs1 + chlorine (ClCl) → CN(CCl)c1nc(S)cs1 + hydrogen chloride (Cl) | chlorination of a saturated carbon | -131.4 |
| CN(C)c1nc(S)cs1 + nitric acid (O[N+](=O)[O-]) → CN(C)c1nc(S)c([N+](=O)[O-])s1 + water (O) | nitration of the aromatic ring with nitric acid | -126.0 |
| CN(C)c1nc([N+](=O)[O-])cs1 + chlorine (ClCl) → CN(CCl)c1nc([N+](=O)[O-])cs1 + hydrogen chloride (Cl) | chlorination of a saturated carbon | -127.6 |
| CN(C)c1nc([N+](=O)[O-])cs1 + nitric acid (O[N+](=O)[O-]) → CN(C)c1nc([N+](=O)[O-])c([N+](=O)[O-])s1 + water (O) | nitration of the aromatic ring with nitric acid | -76.5 |
| COC(=O)c1csc(C(=O)OC)n1 + chlorine (ClCl) → COC(=O)c1nc(C(=O)OC)c(Cl)s1 + hydrogen chloride (Cl) | chlorination of the aromatic ring | -91.6 |
| COC(=O)c1csc(C(=O)OC)n1 + water (O) → methanol (CO) + COC(=O)c1csc(C(=O)O)n1 | hydrolysis of the C(=O)-O bond | 14.8 |
| COC(=O)c1csc(C(C)(C)C)n1 + chlorine (ClCl) → COC(=O)c1nc(C(C)(C)C)sc1Cl + hydrogen chloride (Cl) | chlorination of the aromatic ring | -94.2 |
| COC(=O)c1csc(C(C)(C)C)n1 + nitric acid (O[N+](=O)[O-]) → COC(=O)c1nc(C(C)(C)C)sc1[N+](=O)[O-] + water (O) | nitration of the aromatic ring with nitric acid | -81.1 |
| COC(=O)c1csc(C(C)=O)n1 + methane (C) → ethane (CC) + COC(=O)c1csc(C=O)n1 | exchange of groups with methane | 46.4 |
| COC(=O)c1csc(C(C)=O)n1 + hydrogen ([H][H]) → COC(=O)c1csc(C(C)O)n1 | hydrogenation of the C=O bond | -56.4 |
| COC(=O)c1csc(C(N)=O)n1 + nitric acid (O[N+](=O)[O-]) → COC(=O)c1nc(C(N)=O)sc1[N+](=O)[O-] + water (O) | nitration of the aromatic ring with nitric acid | -70.7 |
| COC(=O)c1csc(C(N)=O)n1 + methane (C) → COC(=O)c1csc(C)n1 + formamide (NC=O) | exchange of groups with methane | 38.2 |
| COC(=O)c1csc(C)n1 + chlorine (ClCl) → COC(=O)c1nc(C)sc1Cl + hydrogen chloride (Cl) | chlorination of the aromatic ring | -92.4 |
| COC(=O)c1csc(C)n1 + methane (C) → methyl formate (COC=O) + Cc1csc(C)n1 | exchange of groups with methane | 26.1 |